Computed conformers (gas phase, atoms numbered as in the SMILES, hydrogens last, ±0.1 kcal/mol)

CN/C(=C\[C@@H]1CCCC[C@@H](CO)C1)c1ccccc1

{"conformer": "1", "shape": "C1-N2-C3-C4 126°; C3-C4-C5-C6 -150°; C9-C10-C11-O12 68°; C10-C11-O12-H37 180°; N2-C3-C14-C15 -36°", "relative_energy_kcal_per_mol": 0.00}
{"conformer": "2", "shape": "C1-N2-C3-C4 132°; C3-C4-C5-C6 -153°; C9-C10-C11-O12 67°; C10-C11-O12-H37 96°; N2-C3-C14-C15 143°", "relative_energy_kcal_per_mol": 0.80}
{"conformer": "3", "shape": "C1-N2-C3-C4 -127°; C3-C4-C5-C6 -82°; C9-C10-C11-O12 -60°; C10-C11-O12-H37 179°; N2-C3-C14-C15 37°", "relative_energy_kcal_per_mol": 1.48}
{"conformer": "4", "shape": "C1-N2-C3-C4 130°; C3-C4-C5-C6 141°; C9-C10-C11-O12 -174°; C10-C11-O12-H37 71°; N2-C3-C14-C15 -42°; hydrogen bond N2-H···O12 2.24 Å", "relative_energy_kcal_per_mol": 1.58}
{"conformer": "5", "shape": "C1-N2-C3-C4 -29°; C3-C4-C5-C6 -124°; C9-C10-C11-O12 -173°; C10-C11-O12-H37 175°; N2-C3-C14-C15 -137°", "relative_energy_kcal_per_mol": 2.67}

CN/C(=C\[C@@H]1CCCC[C@H](CO)C1)c1ccccc1

{"conformer": "1", "shape": "C1-N2-C3-C4 131°; C3-C4-C5-C6 -159°; C9-C10-C11-O12 166°; C10-C11-O12-H37 68°; N2-C3-C14-C15 144°", "relative_energy_kcal_per_mol": 0.00}
{"conformer": "2", "shape": "C1-N2-C3-C4 -126°; C3-C4-C5-C6 -88°; C9-C10-C11-O12 -68°; C10-C11-O12-H37 -180°; N2-C3-C14-C15 -145°", "relative_energy_kcal_per_mol": 0.51}
{"conformer": "3", "shape": "C1-N2-C3-C4 -124°; C3-C4-C5-C6 -122°; C9-C10-C11-O12 -61°; C10-C11-O12-H37 65°; N2-C3-C14-C15 -146°", "relative_energy_kcal_per_mol": 1.35}
{"conformer": "4", "shape": "C1-N2-C3-C4 -14°; C3-C4-C5-C6 -120°; C9-C10-C11-O12 56°; C10-C11-O12-H37 -178°; N2-C3-C14-C15 40°", "relative_energy_kcal_per_mol": 3.58}
{"conformer": "5", "shape": "C1-N2-C3-C4 -126°; C3-C4-C5-C6 -165°; C9-C10-C11-O12 173°; C10-C11-O12-H37 -67°; N2-C3-C14-C15 -144°", "relative_energy_kcal_per_mol": 3.63}

CN/C(=C\CC(C)(C)c1[nH]nc2cc(C)cnc12)c1ccncc1

{"conformer": "1", "shape": "C1-N2-C3-C4 -134°; C3-C4-C5-C6 105°; C4-C5-C6-C7 179°; C5-C6-C9-N10 125°; N2-C3-C19-C20 -142°", "relative_energy_kcal_per_mol": 0.00}
{"conformer": "2", "shape": "C1-N2-C3-C4 128°; C3-C4-C5-C6 103°; C4-C5-C6-C7 60°; C5-C6-C9-N10 119°; N2-C3-C19-C20 -38°", "relative_energy_kcal_per_mol": 0.90}
{"conformer": "3", "shape": "C1-N2-C3-C4 63°; C3-C4-C5-C6 110°; C4-C5-C6-C7 53°; C5-C6-C9-N10 -4°; N2-C3-C19-C20 36°", "relative_energy_kcal_per_mol": 3.14}
{"conformer": "4", "shape": "C1-N2-C3-C4 -148°; C3-C4-C5-C6 -112°; C4-C5-C6-C7 -58°; C5-C6-C9-N10 1°; N2-C3-C19-C20 48°", "relative_energy_kcal_per_mol": 3.24}

CN/C(=C/CN)[C@@H]1[C@H](C#N)C[C@@H]1N(C)c1ccccc1N(C)C

{"conformer": "1", "shape": "C1-N2-C3-C4 -7°; C3-C4-C5-N6 106°; C4-C5-N6-H31 65°; N2-C3-C7-C8 74°; C11-C12-N13-C14 -168°", "relative_energy_kcal_per_mol": 0.00}
{"conformer": "2", "shape": "C1-N2-C3-C4 -2°; C3-C4-C5-N6 -119°; C4-C5-N6-H31 -179°; N2-C3-C7-C8 58°; C11-C12-N13-C14 -179°", "relative_energy_kcal_per_mol": 0.18}
{"conformer": "3", "shape": "C1-N2-C3-C4 -11°; C3-C4-C5-N6 60°; C4-C5-N6-H31 165°; N2-C3-C7-C8 68°; C11-C12-N13-C14 61°", "relative_energy_kcal_per_mol": 1.30}
{"conformer": "4", "shape": "C1-N2-C3-C4 -7°; C3-C4-C5-N6 104°; C4-C5-N6-H31 66°; N2-C3-C7-C8 71°; C11-C12-N13-C14 -167°", "relative_energy_kcal_per_mol": 2.76}
{"conformer": "5", "shape": "C1-N2-C3-C4 -7°; C3-C4-C5-N6 114°; C4-C5-N6-H31 -59°; N2-C3-C7-C8 73°; C11-C12-N13-C14 -167°", "relative_energy_kcal_per_mol": 3.23}

CN/C(=C/CN)[C@H]1[C@H](C#N)C[C@@H]1N(C)c1ccccc1N(C)C

{"conformer": "1", "shape": "C1-N2-C3-C4 12°; C3-C4-C5-N6 -85°; C4-C5-N6-H31 -64°; N2-C3-C7-C8 -117°; C11-C12-N13-C14 -66°", "relative_energy_kcal_per_mol": 0.00}
{"conformer": "2", "shape": "C1-N2-C3-C4 11°; C3-C4-C5-N6 -89°; C4-C5-N6-H31 -56°; N2-C3-C7-C8 -57°; C11-C12-N13-C14 -64°", "relative_energy_kcal_per_mol": 2.02}
{"conformer": "3", "shape": "C1-N2-C3-C4 -13°; C3-C4-C5-N6 -105°; C4-C5-N6-H31 -175°; N2-C3-C7-C8 -75°; C11-C12-N13-C14 -163°", "relative_energy_kcal_per_mol": 4.39}
{"conformer": "4", "shape": "C1-N2-C3-C4 -11°; C3-C4-C5-N6 116°; C4-C5-N6-H31 179°; N2-C3-C7-C8 58°; C11-C12-N13-C14 -164°", "relative_energy_kcal_per_mol": 5.18}
{"conformer": "5", "shape": "C1-N2-C3-C4 -13°; C3-C4-C5-N6 -147°; C4-C5-N6-H31 -176°; N2-C3-C7-C8 136°; C11-C12-N13-C14 70°", "relative_energy_kcal_per_mol": 5.52}

CN/C(=C/CN)Oc1ccnc(NO)c1

{"conformer": "1", "shape": "C1-N2-C3-C4 12°; C3-C4-C5-N6 -110°; C4-C5-N6-H23 -59°; N2-C3-O7-C8 -92°; C3-O7-C8-C9 179°", "relative_energy_kcal_per_mol": 0.00}
{"conformer": "2", "shape": "C1-N2-C3-C4 -12°; C3-C4-C5-N6 111°; C4-C5-N6-H23 175°; N2-C3-O7-C8 90°; C3-O7-C8-C9 -3°", "relative_energy_kcal_per_mol": 0.31}
{"conformer": "3", "shape": "C1-N2-C3-C4 12°; C3-C4-C5-N6 122°; C4-C5-N6-H23 -70°; N2-C3-O7-C8 110°; C3-O7-C8-C9 178°", "relative_energy_kcal_per_mol": 0.44}
{"conformer": "4", "shape": "C1-N2-C3-C4 -11°; C3-C4-C5-N6 -112°; C4-C5-N6-H23 -60°; N2-C3-O7-C8 87°; C3-O7-C8-C9 -178°", "relative_energy_kcal_per_mol": 0.71}
{"conformer": "5", "shape": "C1-N2-C3-C4 -13°; C3-C4-C5-N6 111°; C4-C5-N6-H23 -69°; N2-C3-O7-C8 92°; C3-O7-C8-C9 -6°; hydrogen bond O14-H···N11 1.89 Å", "relative_energy_kcal_per_mol": 1.56}